Computed addition of methanol to the carbonyl group with CO by substituent (gas phase, 298.15 K, from a machine-learned potential, ±3 kJ/mol)

substituent,molecule,product,reaction enthalpy (kJ/mol)
bromo,COc1ccc(CC(=O)CBr)cc1,COc1ccc(CC(O)(CBr)OC)cc1,-47.8
acetoxy,COc1ccc(CC(=O)COC(C)=O)cc1,COc1ccc(CC(O)(COC(C)=O)OC)cc1,-46.6
H,COc1ccc(CC(C)=O)cc1,COc1ccc(CC(C)(O)OC)cc1,-43.0
propargyl,C#CCCC(=O)Cc1ccc(OC)cc1,C#CCCC(O)(Cc1ccc(OC)cc1)OC,-37.5
silyl,COc1ccc(CC(=O)C[SiH3])cc1,COc1ccc(CC(O)(C[SiH3])OC)cc1,-33.9
2-hydroxyethyl,COc1ccc(CC(=O)CCCO)cc1,COc1ccc(CC(O)(CCCO)OC)cc1,-32.3